**Bond lengths and angles, calculated (gas phase, atoms numbered as in the SMILES, hydrogens last)**

O=CNC(=O)[C@@H]1CCCS1

bond: length (Å)
O1=C2: 1.205
C2-N3: 1.386
N3-C4: 1.376
C4=O5: 1.212
C4-C6: 1.529
C6-C7: 1.532
C7-C8: 1.522
C8-C9: 1.524
C9-S10: 1.830
S10-C6: 1.820

angle: value (degrees)
O1-C2-N3: 122.4
C2-N3-C4: 123.2
N3-C4-O5: 123.0
N3-C4-C6: 117.1
O5-C4-C6: 119.9
C4-C6-C7: 109.9
C4-C6-S10: 116.3
C7-C6-S10: 105.4
C6-C7-C8: 105.7
C7-C8-C9: 106.4
C8-C9-S10: 106.1
C9-S10-C6: 94.3

O=CNC(=O)[C@@H]1CSCCCc2nccnc21

bond: length (Å)
O1=C2: 1.206
C2-N3: 1.384
N3-C4: 1.376
C4=O5: 1.212
C4-C6: 1.531
C6-C7: 1.547
C7-S8: 1.806
S8-C9: 1.815
C9-C10: 1.525
C10-C11: 1.533
C11-C12: 1.498
C12:N13: 1.336
N13:C14: 1.332
C14:C15: 1.385
C15:N16: 1.332
N16:C17: 1.336
C17-C6: 1.513
C17:C12: 1.409

angle: value (degrees)
O1-C2-N3: 122.3
C2-N3-C4: 123.1
N3-C4-O5: 122.9
N3-C4-C6: 117.2
O5-C4-C6: 119.6
C4-C6-C7: 107.5
C4-C6-C17: 117.4
C7-C6-C17: 111.3
C6-C7-S8: 116.0
C7-S8-C9: 103.4
S8-C9-C10: 114.8
C9-C10-C11: 114.5
C10-C11-C12: 109.9
C11-C12-N13: 115.5

O=CNC(=O)c1cc2ncccc2cc1/C=N/O

bond: length (Å)
O1=C2: 1.205
C2-N3: 1.386
N3-C4: 1.387
C4=O5: 1.212
C4-C6: 1.494
C6:C7: 1.376
C7:C8: 1.411
C8:N9: 1.363
N9:C10: 1.313
C10:C11: 1.416
C11:C12: 1.367
C12:C13: 1.416
C13:C14: 1.410
C14:C15: 1.378
C15-C16: 1.470
C16=N17: 1.278
N17-O18: 1.394
C15:C6: 1.428
C13:C8: 1.414

angle: value (degrees)
O1-C2-N3: 122.2
C2-N3-C4: 123.3
N3-C4-O5: 122.0
N3-C4-C6: 114.7
O5-C4-C6: 123.3
C4-C6-C7: 118.9
C4-C6-C15: 120.6
C7-C6-C15: 120.4
C6-C7-C8: 121.1
C7-C8-N9: 118.1
C7-C8-C13: 118.7
N9-C8-C13: 123.2
C8-N9-C10: 117.0
N9-C10-C11: 124.3

O=CNC(=O)c1cc2ncccc2cc1/C=N\O

bond: length (Å)
O1=C2: 1.206
C2-N3: 1.383
N3-C4: 1.386
C4=O5: 1.209
C4-C6: 1.493
C6:C7: 1.372
C7:C8: 1.416
C8:N9: 1.361
N9:C10: 1.314
C10:C11: 1.414
C11:C12: 1.368
C12:C13: 1.413
C13:C14: 1.416
C14:C15: 1.373
C15-C16: 1.478
C16=N17: 1.277
N17-O18: 1.400
C15:C6: 1.426
C13:C8: 1.413

angle: value (degrees)
O1-C2-N3: 122.4
C2-N3-C4: 123.2
N3-C4-O5: 122.8
N3-C4-C6: 114.7
O5-C4-C6: 122.5
C4-C6-C7: 119.6
C4-C6-C15: 119.7
C7-C6-C15: 120.4
C6-C7-C8: 121.0
C7-C8-N9: 118.0
C7-C8-C13: 118.9
N9-C8-C13: 123.1
C8-N9-C10: 117.2
N9-C10-C11: 124.2

O=CN[C@@H]1CS[C@@H](B(O)O)C[C@@H]1C(=O)C(=O)OC[N+](=O)[O-]

bond: length (Å)
O1=C2: 1.219
C2-N3: 1.349
N3-C4: 1.449
C4-C5: 1.523
C5-S6: 1.808
S6-C7: 1.820
C7-B8: 1.592
B8-O9: 1.359
B8-O10: 1.358
C7-C11: 1.528
C11-C12: 1.524
C12-C13: 1.512
C13=O14: 1.204
C13-C15: 1.531
C15=O16: 1.200
C15-O17: 1.344
O17-C18: 1.386
C18-N19: 1.512
N19=O20: 1.213
N19-O21: 1.219
C12-C4: 1.547

angle: value (degrees)
O1-C2-N3: 123.9
C2-N3-C4: 121.5
N3-C4-C5: 109.7
N3-C4-C12: 112.4
C5-C4-C12: 110.8
C4-C5-S6: 112.4
C5-S6-C7: 96.9
S6-C7-B8: 111.4
S6-C7-C11: 111.6
B8-C7-C11: 114.6
C7-B8-O9: 117.6
C7-B8-O10: 122.7
O9-B8-O10: 119.6
C7-C11-C12: 112.6

O=CN[C@@H]1CS[C@H](B(O)O)C[C@@H]1C(=O)C(=O)OC[N+](=O)[O-]

bond: length (Å)
O1=C2: 1.219
C2-N3: 1.349
N3-C4: 1.449
C4-C5: 1.524
C5-S6: 1.805
S6-C7: 1.815
C7-B8: 1.588
B8-O9: 1.362
B8-O10: 1.356
C7-C11: 1.525
C11-C12: 1.525
C12-C13: 1.513
C13=O14: 1.203
C13-C15: 1.531
C15=O16: 1.200
C15-O17: 1.344
O17-C18: 1.386
C18-N19: 1.512
N19=O20: 1.219
N19-O21: 1.212
C12-C4: 1.547

angle: value (degrees)
O1-C2-N3: 123.9
C2-N3-C4: 121.5
N3-C4-C5: 109.7
N3-C4-C12: 112.2
C5-C4-C12: 111.0
C4-C5-S6: 112.0
C5-S6-C7: 97.3
S6-C7-B8: 108.8
S6-C7-C11: 111.6
B8-C7-C11: 114.6
C7-B8-O9: 122.9
C7-B8-O10: 118.0
O9-B8-O10: 119.1
C7-C11-C12: 112.7